**Reaction enthalpies from bond strengths (calculated, isolated molecules, 298.15 K, bond dissociation enthalpies in kJ/mol, from a machine-learned potential, ±2 kJ/mol)**

CC(C)(C)C=CC[SiH3] + OO -> OC[SiH3] + CC(C)(C)C=CO; broken C-C in CC(C)(C)C=CC[SiH3] 412.3, O-O in OO 209.5; formed C-O in OC[SiH3] 361.8, C-O in CC(C)(C)C=CO 452.0; ΔH 621.8 - 813.8 = -192.0 kJ/mol

CC(C)(C)CC=CBr + F -> FCC=CBr + CC(C)C; broken C-C in CC(C)(C)CC=CBr 300.4, F-H in F 570.3; formed C-F in FCC=CBr 397.9, C-H in CC(C)C 404.9; ΔH 870.7 - 802.8 = 67.9 kJ/mol

CC(C)(C)CC=CC1CC1 + [H][H] -> CC=CC1CC1 + CC(C)C; broken C-C in CC(C)(C)CC=CC1CC1 298.2, H-H in [H][H] 435.4; formed C-H in CC=CC1CC1 355.9, C-H in CC(C)C 404.9; ΔH 733.6 - 760.8 = -27.2 kJ/mol